Calculated proton affinities (gas phase, 298.15 K, machine-learned potential, ±0.02 eV)

**CN(CCl)C(=O)CC=O**

ion formed: atom, proton affinity (eV)
CN(CCl)C(=[OH+])CC=O: O, 9.266

**FC(F)(F)c1nc(C2CC2)c[nH]1**

FC(F)(F)c1[nH]cc(C2CC2)[nH+]1: N, 9.558

**CCCC(=O)OC(C)CCc1ccccc1**

CCCC(=[OH+])OC(C)CCc1ccccc1: O, 9.068
CCCC(=O)[OH+]C(C)CCc1ccccc1: O, 8.544